**Tautomers, calculated (gas phase, 298.15 K, ±0.5 kcal/mol)**

tautomer A: tautomer B, ΔH (A to B) (kcal/mol), ΔG (A to B) (kcal/mol)
- N#CC(N)(C=C(N)O)CF: N#CC(N)(CF)CC(N)=O, -20.1, -20.3
- N#CC(N)(CF)CC(=N)O: N#CC(N)(CF)CC(N)=O, -13.9, -14.2
- N#CC(N)(C=[N+]([O-])O)CO: N#CC(N)(CO)C[N+](=O)[O-], -11.6, -11.5
- N#CC(N)C=CO: N#CC(N)CC=O, -5.5, -5.8
- C#CCC(O)(C#N)COC(=C)O: C#CCC(O)(C#N)COC(C)=O, -27.4, -27.1
- C=CC(O)(C#N)CC(=C)O: C=CC(O)(C#N)CC(C)=O, -12.1, -12.6
- C=CC(O)(C#N)C=C(C)O: C=CC(O)(C#N)CC(C)=O, -11.2, -11.4
- C=CC(O)(C#N)C=[N+]([O-])O: C=CC(O)(C#N)C[N+](=O)[O-], -12.0, -11.8